Distorted molecules, calculated forces (eV/Å, ±0.009) and positions (Å). Atoms in the order of the SMILES, hydrogens last

C[Si](C)(C)/C=C\[C@H](C=O)CN

Energy above the relaxed shape: 1.541 eV

atom Fx Fy Fz x y z
C1 -0.181 6.471 -2.671 -2.189 0.076 0.698
Si2 -1.697 -1.605 -1.902 -1.409 -0.308 -0.898
C3 1.358 0.208 0.574 -1.075 1.152 -1.952
C4 0.629 -2.261 1.722 -2.697 -1.330 -1.929
C5 -1.642 -2.171 -1.842 0.047 -1.409 -0.685
C6 1.412 2.541 3.522 1.186 -1.150 -0.140
C7 1.514 0.193 -5.135 1.437 0.151 0.683
C8 -1.629 -1.032 1.374 2.600 0.817 -0.169
O9 1.771 0.407 0.648 3.676 1.037 0.279
C10 2.663 0.486 0.993 1.751 -0.002 2.085
N11 -2.011 -2.080 2.634 2.007 1.362 2.670
H12 0.125 -0.629 0.284 -1.598 0.832 1.237
H13 -1.270 -3.983 2.989 -2.431 -0.709 1.223
H14 1.029 -1.351 0.279 -3.115 0.732 0.462
H15 0.125 0.413 -0.195 -0.368 1.755 -1.382
H16 -0.737 0.366 -0.192 -1.932 1.754 -2.145
H17 -0.085 -0.057 -0.087 -0.582 0.877 -2.880
H18 -0.063 0.453 0.414 -2.334 -1.749 -2.887
H19 0.552 1.703 -1.088 -3.010 -2.279 -1.299
H20 -0.503 0.427 -0.225 -3.605 -0.784 -2.082
H21 -0.405 0.803 -0.085 0.012 -2.458 -1.060
H22 0.996 -1.053 -0.233 1.932 -1.865 0.048
H23 -0.652 0.172 0.460 0.635 0.839 0.469
H24 -0.543 0.126 -0.754 2.408 1.009 -1.214
H25 -0.886 -0.190 1.164 0.891 -0.458 2.496
H26 -1.030 0.833 -0.473 2.626 -0.717 2.270
H27 1.083 -0.109 -0.571 2.905 1.732 2.486
H28 0.074 0.921 -1.607 1.993 1.148 3.710

CC(=O)N/C(C)=C\c1cccs1

Energy above the relaxed shape: 0.446 eV

atom Fx Fy Fz x y z
C1 -1.170 1.348 -0.809 -0.913 -2.986 0.661
C2 0.770 -1.138 -0.990 0.203 -2.382 -0.173
O3 -0.889 0.806 1.101 0.866 -3.068 -0.962
N4 -2.502 0.766 1.997 0.385 -1.037 -0.026
C5 1.715 2.083 -1.196 1.250 -0.187 -0.626
C6 -1.296 1.416 0.315 2.487 -0.788 -1.323
C7 1.057 -2.898 -0.677 1.066 1.198 -0.545
C8 1.227 0.683 0.374 -0.056 1.849 0.054
C9 -2.578 -0.770 -0.620 -1.353 1.520 0.097
C10 -1.263 -0.827 0.143 -2.184 2.473 0.775
C11 -0.951 0.850 0.733 -1.427 3.480 1.270
S12 1.115 0.146 -0.151 0.198 3.314 0.922
H13 0.308 -0.221 -0.305 -1.235 -2.359 1.509
H14 0.879 -0.074 0.616 -1.810 -3.081 -0.015
H15 0.232 -0.851 0.237 -0.623 -3.947 0.999
H16 0.995 -1.281 -0.896 -0.300 -0.506 0.583
H17 0.428 -0.329 0.259 2.979 -1.460 -0.652
H18 0.229 -0.149 0.115 3.109 0.052 -1.622
H19 -0.099 -0.304 -0.236 2.190 -1.328 -2.204
H20 -0.086 0.289 0.046 1.888 1.764 -0.951
H21 0.295 0.279 0.325 -1.786 0.691 -0.475
H22 1.663 0.174 -0.309 -3.302 2.370 0.929
H23 -0.077 0.001 -0.074 -1.750 4.318 1.867